# Reaction energies, computed (isolated molecules, 298.15 K, ±3 kJ/mol)

reaction	reaction enthalpy (kJ/mol)	ΔG (kJ/mol)
N#CCOCCc1ccccc1 + O[N+](=O)[O-] -> N#CCOCCc1ccc([N+](=O)[O-])cc1 + O	-128	-120
N#CCOCCc1ccccc1 + ClCl -> N#CC(Cl)OCCc1ccccc1 + Cl	-115	-112
N#CCOCCc1ccccc1 + C -> CCOCC#N + Cc1ccccc1	11	-2
N#CCOCCc1ccccc1 + ClCl -> N#CCOCCc1cccc(Cl)c1 + Cl	-123	-119
N#CCOCCc1ccccc1 + O -> NC(=O)COCCc1ccccc1	-98	-47
N#CCOCCc1ccccc1 + O[N+](=O)[O-] -> N#CCOCCc1cccc([N+](=O)[O-])c1 + O	-128	-120
N#CCOCCc1ccccc1 + C -> C#N + CCOCCc1ccccc1	21	18
N#CCOCCc1ccccc1 + ClCl -> N#CCOCCc1ccccc1Cl + Cl	-126	-121